**Electron affinities of radicals (calculated, isolated molecules, 298.15 K, from a machine-learned potential, ±2 kJ/mol)**

radical: anion | electron affinity (kJ/mol)
C=C[CH]C(=O)O: C=C[CH-]C(=O)O | 175.1
CSCOC(=O)N[CH]C=O: CSCOC(=O)N[CH-]C=O | 184.4
C=Cc1cccc([N]Cc2ccccc2)c1: C=Cc1cccc([N-]Cc2ccccc2)c1 | 188.8
[CH2]S(=O)C(=C)COC=C[Si](C)(C)C: C=C(COC=C[Si](C)(C)C)S([CH2-])=O | 206.5
CN(C)C([O])C=C[Si](C)(C)C: CN(C)C([O-])C=C[Si](C)(C)C | 238.3
CSC=CC([O])C1CO1: CSC=CC([O-])C1CO1 | 248.6
O=Cc1cccc2ccc([S])cc12: O=Cc1cccc2ccc([S-])cc12 | 267.9
O=C([CH]c1ccccc1)OP(=O)(O)O: O=C([CH-]c1ccccc1)OP(=O)(O)O | 297.7
CSCOC(=O)[N]CC=O: CSCOC(=O)[N-]CC=O | 328.8
C=CCC([O])=O: C=CCC(=O)[O-] | 336.6
CSc1cccc(S(=O)(=O)[N]C[N+](=O)[O-])c1: CSc1cccc(S(=O)(=O)[N-]C[N+](=O)[O-])c1 | 394.5
[O]C(=O)c1cnccc1CO: O=C([O-])c1cnccc1CO | 414.2
[O]P(=O)(O)OC(=O)Cc1ccccc1: O=C(Cc1ccccc1)OP(=O)([O-])O | 463.8